# Conformers (calculated, gas phase, atoms numbered as in the SMILES, hydrogens last, from a machine-learned potential, ±0.4 kJ/mol)

## C#C[C@@]1(C)CC[C@H](COc2ccccn2)C1

conformer: shape | ΔE (kJ/mol)
1: C6-C7-C8-O9 -57°; C7-C8-O9-C10 178°; C8-O9-C10-C11 -179° | 0.00
2: C6-C7-C8-O9 -178°; C7-C8-O9-C10 178°; C8-O9-C10-C11 -179° | 0.93
3: C6-C7-C8-O9 67°; C7-C8-O9-C10 -180°; C8-O9-C10-C11 -179° | 1.27
4: C6-C7-C8-O9 61°; C7-C8-O9-C10 80°; C8-O9-C10-C11 -176° | 2.51

## O=C(O[C@@H]1C[C@@H]2CCS[C@@]23CCO[C@H]3C1)[C@@H]1C[C@@H](S)SC[C@H]1Cl

1: O1-C2-O3-C4 -4°; C2-O3-C4-C5 -74°; O1-C2-C16-C17 118°; C17-C18-S19-H43 170° | 0.00
2: O1-C2-O3-C4 3°; C2-O3-C4-C5 -157°; O1-C2-C16-C17 71°; C17-C18-S19-H43 177° | 3.67
3: O1-C2-O3-C4 4°; C2-O3-C4-C5 -159°; O1-C2-C16-C17 -11°; C17-C18-S19-H43 64° | 4.67
4: O1-C2-O3-C4 4°; C2-O3-C4-C5 -158°; O1-C2-C16-C17 -5°; C17-C18-S19-H43 62° | 5.49
5: O1-C2-O3-C4 0°; C2-O3-C4-C5 -157°; O1-C2-C16-C17 130°; C17-C18-S19-H43 178° | 7.06

## O=C(O[C@@H]1C[C@@H]2CCS[C@]23CCO[C@H]3C1)[C@@H]1C[C@H](S)SC[C@@H]1Cl

1: O1-C2-O3-C4 3°; C2-O3-C4-C5 -77°; O1-C2-C16-C17 -3°; C17-C18-S19-H43 -60° | 0.00
2: O1-C2-O3-C4 4°; C2-O3-C4-C5 -82°; O1-C2-C16-C17 -8°; C17-C18-S19-H43 -60° | 0.22
3: O1-C2-O3-C4 -3°; C2-O3-C4-C5 -72°; O1-C2-C16-C17 -171°; C17-C18-S19-H43 176° | 1.51
4: O1-C2-O3-C4 -1°; C2-O3-C4-C5 -156°; O1-C2-C16-C17 179°; C17-C18-S19-H43 -61° | 1.59
5: O1-C2-O3-C4 -1°; C2-O3-C4-C5 -155°; O1-C2-C16-C17 -179°; C17-C18-S19-H43 67° | 10.24

## N#Cc1ccc(/C=C/COc2ccccc2)cc1

1: C5-C6-C7-C8 -176°; C7-C8-C9-O10 -2°; C8-C9-O10-C11 -82°; C9-O10-C11-C12 6° | 0.00
2: C5-C6-C7-C8 9°; C7-C8-C9-O10 2°; C8-C9-O10-C11 81°; C9-O10-C11-C12 -5° | 0.23
3: C5-C6-C7-C8 -13°; C7-C8-C9-O10 -1°; C8-C9-O10-C11 179°; C9-O10-C11-C12 -179° | 0.39
4: C5-C6-C7-C8 -162°; C7-C8-C9-O10 127°; C8-C9-O10-C11 176°; C9-O10-C11-C12 -177° | 1.90
5: C5-C6-C7-C8 15°; C7-C8-C9-O10 -136°; C8-C9-O10-C11 74°; C9-O10-C11-C12 -177° | 3.04